# Computed isomers (isolated molecules, 298.15 K)

## C9H21NSSi (±0.2 kcal/mol)

isomer	ΔH relative to the lowest isomer listed (kcal/mol)
C[Si](C)(C)[C@H]1CCSC[C@@H](N)C1	0.0
C[Si](C)(C)[C@H]1CCSC[C@H](N)C1	1.8

## C8H10N2O (±0.5 kcal/mol)

isomer	ΔH relative to the lowest isomer listed (kcal/mol)
N[C@H]1N[C@@H]1Oc1ccccc1	0.0
C=Cc1ccnnc1OCC	6.7
C#CCc1cc(COC)[nH]n1	31.7